Effects of one substituent, calculated (isolated molecules, 298.15 K, ±3 kJ/mol)

**Bond dissociation enthalpy**

| substituent | molecule | product | bond dissociation enthalpy (kJ/mol) |
| --- | --- | --- | --- |
| vinyl | C=CCNS(=O)(=O)CC(C)C | C=C[CH]NS(=O)(=O)CC(C)C + [H] | 335.9 |
| formyl | CC(C)CS(=O)(=O)NCC=O | CC(C)CS(=O)(=O)N[CH]C=O + [H] | 337.4 |
| acetyl | CC(=O)CNS(=O)(=O)CC(C)C | CC(=O)[CH]NS(=O)(=O)CC(C)C + [H] | 344.8 |
| ethynyl | C#CCNS(=O)(=O)CC(C)C | C#C[CH]NS(=O)(=O)CC(C)C + [H] | 350.9 |
| phenyl | CC(C)CS(=O)(=O)NCc1ccccc1 | CC(C)CS(=O)(=O)N[CH]c1ccccc1 + [H] | 356.0 |
| carboxy | CC(C)CS(=O)(=O)NCC(=O)O | CC(C)CS(=O)(=O)N[CH]C(=O)O + [H] | 357.7 |
| methoxycarbonyl | COC(=O)CNS(=O)(=O)CC(C)C | COC(=O)[CH]NS(=O)(=O)CC(C)C + [H] | 357.9 |
| cyano | CC(C)CS(=O)(=O)NCC#N | CC(C)CS(=O)(=O)N[CH]C#N + [H] | 365.8 |
| nitro | CC(C)CS(=O)(=O)NC[N+](=O)[O-] | CC(C)CS(=O)(=O)N[CH][N+](=O)[O-] + [H] | 377.3 |
| carbamoyl | CC(C)CS(=O)(=O)NCC(N)=O | CC(C)CS(=O)(=O)N[CH]C(N)=O + [H] | 382.7 |
| methylthio | CSCNS(=O)(=O)CC(C)C | CS[CH]NS(=O)(=O)CC(C)C + [H] | 387.9 |
| dimethylamino | CC(C)CS(=O)(=O)NCN(C)C | CC(C)CS(=O)(=O)N[CH]N(C)C + [H] | 388.5 |
| mercapto | CC(C)CS(=O)(=O)NCS | CC(C)CS(=O)(=O)N[CH]S + [H] | 389.8 |
| methyl | CCNS(=O)(=O)CC(C)C | C[CH]NS(=O)(=O)CC(C)C + [H] | 393.2 |
| cyclopropyl | CC(C)CS(=O)(=O)NCC1CC1 | CC(C)CS(=O)(=O)N[CH]C1CC1 + [H] | 393.8 |
| methylsulfonyl | CC(C)CS(=O)(=O)NCS(C)(=O)=O | CC(C)CS(=O)(=O)N[CH]S(C)(=O)=O + [H] | 394.8 |
| acetamido | CC(=O)NCNS(=O)(=O)CC(C)C | CC(=O)N[CH]NS(=O)(=O)CC(C)C + [H] | 395.6 |
| amino | CC(C)CS(=O)(=O)NCN | CC(C)CS(=O)(=O)N[CH]N + [H] | 396.0 |
| isopropyl | CC(C)CNS(=O)(=O)CC(C)C | CC(C)[CH]NS(=O)(=O)CC(C)C + [H] | 396.3 |
| ethyl | CCCNS(=O)(=O)CC(C)C | CC[CH]NS(=O)(=O)CC(C)C + [H] | 396.3 |
| aminomethyl | CC(C)CS(=O)(=O)NCCN | CC(C)CS(=O)(=O)N[CH]CN + [H] | 397.0 |
| hydroxymethyl | CC(C)CS(=O)(=O)NCCO | CC(C)CS(=O)(=O)N[CH]CO + [H] | 397.5 |
| methoxy | COCNS(=O)(=O)CC(C)C | CO[CH]NS(=O)(=O)CC(C)C + [H] | 398.8 |
| H | CNS(=O)(=O)CC(C)C | [CH2]NS(=O)(=O)CC(C)C + [H] | 399.2 |
| tert-butyl | CC(C)CS(=O)(=O)NCC(C)(C)C | CC(C)CS(=O)(=O)N[CH]C(C)(C)C + [H] | 399.8 |
| trifluoromethyl | CC(C)CS(=O)(=O)NCC(F)(F)F | CC(C)CS(=O)(=O)N[CH]C(F)(F)F + [H] | 404.2 |
| benzyl | CC(C)CS(=O)(=O)NCCc1ccccc1 | CC(C)CS(=O)(=O)N[CH]Cc1ccccc1 + [H] | 404.2 |
| chloro | CC(C)CS(=O)(=O)NCCl | CC(C)CS(=O)(=O)N[CH]Cl + [H] | 404.3 |
| bromo | CC(C)CS(=O)(=O)NCBr | CC(C)CS(=O)(=O)N[CH]Br + [H] | 405.3 |
| hydroxy | CC(C)CS(=O)(=O)NCO | CC(C)CS(=O)(=O)N[CH]O + [H] | 406.6 |
| acetoxy | CC(=O)OCNS(=O)(=O)CC(C)C | CC(=O)O[CH]NS(=O)(=O)CC(C)C + [H] | 415.3 |
| fluoro | CC(C)CS(=O)(=O)NCF | CC(C)CS(=O)(=O)N[CH]F + [H] | 421.1 |

| substituent | molecule | product | bond dissociation enthalpy (kJ/mol) |
| --- | --- | --- | --- |
| carbamoyl | CC(=O)Cc1cccc(C(N)=O)c1 | CC(=O)Cc1[c]c(C(N)=O)ccc1 + [H] | 466.6 |
| H | (2-oxopropyl)benzene (CC(=O)Cc1ccccc1) | CC(=O)Cc1[c]cccc1 + [H] | 471.0 |
| 2-thienyl | CC(=O)Cc1cccc(-c2cccs2)c1 | CC(=O)Cc1[c]c(-c2cccs2)ccc1 + [H] | 471.2 |
| acetamido | CC(=O)Cc1cccc(NC(C)=O)c1 | CC(=O)Cc1[c]c(NC(C)=O)ccc1 + [H] | 475.8 |
| bromo | CC(=O)Cc1cccc(Br)c1 | CC(=O)Cc1[c]c(Br)ccc1 + [H] | 476.6 |
| trifluoromethoxy | CC(=O)Cc1cccc(OC(F)(F)F)c1 | CC(=O)Cc1[c]c(OC(F)(F)F)ccc1 + [H] | 477.7 |

**Proton affinity**

| substituent | molecule | product | proton affinity (kJ/mol) |
| --- | --- | --- | --- |
| cyano | N#Cc1cc(Cc2ccccc2)no1 | N#Cc1cc(Cc2ccccc2)[nH+]o1 | 842.1 |
| trifluoromethyl | FC(F)(F)c1cc(Cc2ccccc2)no1 | FC(F)(F)c1cc(Cc2ccccc2)[nH+]o1 | 856.2 |
| methylsulfonyl | CS(=O)(=O)c1cc(Cc2ccccc2)no1 | CS(=O)(=O)c1cc(Cc2ccccc2)[nH+]o1 | 861.9 |
| carboxy | O=C(O)c1cc(Cc2ccccc2)no1 | O=C(O)c1cc(Cc2ccccc2)[nH+]o1 | 874.8 |
| acetyl | CC(=O)c1cc(Cc2ccccc2)no1 | CC(=O)c1cc(Cc2ccccc2)[nH+]o1 | 879.9 |
| methoxycarbonyl | COC(=O)c1cc(Cc2ccccc2)no1 | COC(=O)c1cc(Cc2ccccc2)[nH+]o1 | 886.2 |
| H | c1ccc(Cc2ccon2)cc1 | c1ccc(Cc2cco[nH+]2)cc1 | 892.6 |
| mercapto | Sc1cc(Cc2ccccc2)no1 | Sc1cc(Cc2ccccc2)[nH+]o1 | 900.8 |
| hydroxy | Oc1cc(Cc2ccccc2)no1 | Oc1cc(Cc2ccccc2)[nH+]o1 | 902.7 |
| hydroxymethyl | OCc1cc(Cc2ccccc2)no1 | OCc1cc(Cc2ccccc2)[nH+]o1 | 909.8 |
| acetoxy | CC(=O)Oc1cc(Cc2ccccc2)no1 | CC(=O)Oc1cc(Cc2ccccc2)[nH+]o1 | 910.9 |
| methyl | Cc1cc(Cc2ccccc2)no1 | Cc1cc(Cc2ccccc2)[nH+]o1 | 913.9 |
| ethyl | CCc1cc(Cc2ccccc2)no1 | CCc1cc(Cc2ccccc2)[nH+]o1 | 917.0 |
| aminomethyl | NCc1cc(Cc2ccccc2)no1 | NCc1cc(Cc2ccccc2)[nH+]o1 | 919.0 |
| methoxy | COc1cc(Cc2ccccc2)no1 | COc1cc(Cc2ccccc2)[nH+]o1 | 920.4 |
| phenyl | c1ccc(Cc2cc(-c3ccccc3)on2)cc1 | c1ccc(Cc2cc(-c3ccccc3)o[nH+]2)cc1 | 922.2 |